**Reaction thermochemistry (computed, gas phase, 298.15 K, ±0.6 kcal/mol)**

{"reaction": "C#CCCC(C)O[N+](=O)[O-] + [H][H] -> C=CCCC(C)O[N+](=O)[O-]", "type": "hydrogenation of the C#C bond to C=C", "heat_of_reaction_kcal_per_mol": -40.0, "delta_g_kcal_per_mol": -31.2}
{"reaction": "C#CCCC(C)O[N+](=O)[O-] + C -> C#C + CCCC(C)O[N+](=O)[O-]", "type": "exchange of groups with methane", "heat_of_reaction_kcal_per_mol": 7.4, "delta_g_kcal_per_mol": 7.0}
{"reaction": "Brc1cc[nH]n1 + O[N+](=O)[O-] -> O=[N+]([O-])c1c[nH]nc1Br + O", "type": "nitration of the aromatic ring with nitric acid", "heat_of_reaction_kcal_per_mol": -23.9, "delta_g_kcal_per_mol": -22.6}
{"reaction": "Brc1cc[nH]n1 + ClCl -> Clc1c[nH]nc1Br + Cl", "type": "chlorination of the aromatic ring", "heat_of_reaction_kcal_per_mol": -24.8, "delta_g_kcal_per_mol": -24.4}
{"reaction": "COC=CC(=O)OC + Br -> COC(=O)CC(Br)OC", "type": "addition of hydrogen bromide to the C=C bond", "heat_of_reaction_kcal_per_mol": -13.8, "delta_g_kcal_per_mol": -3.5}
{"reaction": "COC=CC(=O)OC + [H][H] -> COCCC(=O)OC", "type": "hydrogenation of the C=C bond", "heat_of_reaction_kcal_per_mol": -22.1, "delta_g_kcal_per_mol": -13.9}
{"reaction": "CNS(=O)(=O)c1nnc(CO)nc1Cl -> CNS(=O)(=O)c1nnc(C=O)nc1Cl + [H][H]", "type": "loss of hydrogen from the alcohol", "heat_of_reaction_kcal_per_mol": 23.7, "delta_g_kcal_per_mol": 15.2}
{"reaction": "CNS(=O)(=O)c1nnc(CO)nc1Cl + C -> CNS(=O)(=O)c1nnc(C)nc1Cl + CO", "type": "exchange of groups with methane", "heat_of_reaction_kcal_per_mol": 4.1, "delta_g_kcal_per_mol": 1.8}
{"reaction": "COC(=O)c1cccc(C(=O)OCC#N)c1 + O[N+](=O)[O-] -> COC(=O)c1cccc(C(=O)OCC#N)c1[N+](=O)[O-] + O", "type": "nitration of the aromatic ring with nitric acid", "heat_of_reaction_kcal_per_mol": -18.4, "delta_g_kcal_per_mol": -16.5}
{"reaction": "COC(=O)c1cccc(C(=O)OCC#N)c1 + C -> CC#N + COC(=O)c1cccc(C(=O)OC)c1", "type": "exchange of groups with methane", "heat_of_reaction_kcal_per_mol": -2.9, "delta_g_kcal_per_mol": -3.9}
{"reaction": "NC(CCO)CC(=O)O -> CC(N)CCO + O=C=O", "type": "loss of carbon dioxide", "heat_of_reaction_kcal_per_mol": -7.1, "delta_g_kcal_per_mol": -18.0}
{"reaction": "NC(CCO)CC(=O)O -> NC(CC=O)CC(=O)O + [H][H]", "type": "loss of hydrogen from the alcohol", "heat_of_reaction_kcal_per_mol": 16.9, "delta_g_kcal_per_mol": 8.4}